Effects of one substituent, computed (isolated molecules, 298.15 K, machine-learned potential, ±2 kJ/mol)

Bond dissociation enthalpy

{"substituent": "methoxy", "molecule": "COC(C)CC(C)=O", "product": "CO[CH]CC(C)=O + [CH3]", "bond_dissociation_enthalpy_kj_per_mol": 358.8}
{"substituent": "methylthio", "molecule": "CSC(C)CC(C)=O", "product": "CS[CH]CC(C)=O + [CH3]", "bond_dissociation_enthalpy_kj_per_mol": 344.3}
{"substituent": "carbamoyl", "molecule": "CC(=O)CC(C)C(N)=O", "product": "CC(=O)C[CH]C(N)=O + [CH3]", "bond_dissociation_enthalpy_kj_per_mol": 356.9}
{"substituent": "acetyl", "molecule": "CC(=O)CC(C)C(C)=O", "product": "CC(=O)[CH]CC(C)=O + [CH3]", "bond_dissociation_enthalpy_kj_per_mol": 346.4}
{"substituent": "mercapto", "molecule": "CC(=O)CC(C)S", "product": "CC(=O)C[CH]S + [CH3]", "bond_dissociation_enthalpy_kj_per_mol": 356.5}
{"substituent": "aminomethyl", "molecule": "CC(=O)CC(C)CN", "product": "CC(=O)C[CH]CN + [CH3]", "bond_dissociation_enthalpy_kj_per_mol": 377.2}
{"substituent": "phenyl", "molecule": "CC(=O)CC(C)c1ccccc1", "product": "CC(=O)C[CH]c1ccccc1 + [CH3]", "bond_dissociation_enthalpy_kj_per_mol": 323.4}
{"substituent": "acetamido", "molecule": "CC(=O)CC(C)NC(C)=O", "product": "CC(=O)C[CH]NC(C)=O + [CH3]", "bond_dissociation_enthalpy_kj_per_mol": 348.8}

{"substituent": "carbamoyl", "molecule": "NC(=O)CN(C=O)CCC(=O)O", "product": "NC(=O)CN([CH]CC(=O)O)C=O + [H]", "bond_dissociation_enthalpy_kj_per_mol": 396.6}
{"substituent": "methylsulfinyl", "molecule": "CS(=O)CN(C=O)CCC(=O)O", "product": "CS(=O)CN([CH]CC(=O)O)C=O + [H]", "bond_dissociation_enthalpy_kj_per_mol": 389.3}
{"substituent": "trifluoromethyl", "molecule": "O=CN(CCC(=O)O)CC(F)(F)F", "product": "O=CN([CH]CC(=O)O)CC(F)(F)F + [H]", "bond_dissociation_enthalpy_kj_per_mol": 397.3}
{"substituent": "H", "molecule": "CN(C=O)CCC(=O)O", "product": "CN([CH]CC(=O)O)C=O + [H]", "bond_dissociation_enthalpy_kj_per_mol": 399.7}
{"substituent": "2-hydroxyethyl", "molecule": "O=CN(CCCO)CCC(=O)O", "product": "O=CN([CH]CC(=O)O)CCCO + [H]", "bond_dissociation_enthalpy_kj_per_mol": 394.8}
{"substituent": "silyl", "molecule": "O=CN(C[SiH3])CCC(=O)O", "product": "O=CN([CH]CC(=O)O)C[SiH3] + [H]", "bond_dissociation_enthalpy_kj_per_mol": 397.4}
{"substituent": "4-chlorophenyl", "molecule": "O=CN(CCC(=O)O)Cc1ccc(Cl)cc1", "product": "O=CN([CH]CC(=O)O)Cc1ccc(Cl)cc1 + [H]", "bond_dissociation_enthalpy_kj_per_mol": 403.6}

Proton affinity

{"substituent": "propargyl", "molecule": "C#CCNC(=O)NCC(C)=O", "product": "C#CCNC(=[OH+])NCC(C)=O", "proton_affinity_kj_per_mol": 930.9}
{"substituent": "propynyl", "molecule": "CC#CNC(=O)NCC(C)=O", "product": "CC#CNC(=[OH+])NCC(C)=O", "proton_affinity_kj_per_mol": 914.2}
{"substituent": "methoxycarbonyl", "molecule": "COC(=O)NC(=O)NCC(C)=O", "product": "COC(=O)NC(=[OH+])NCC(C)=O", "proton_affinity_kj_per_mol": 908.0}
{"substituent": "4-(trifluoromethyl)phenyl", "molecule": "CC(=O)CNC(=O)Nc1ccc(C(F)(F)F)cc1", "product": "CC(=O)CNC(=[OH+])Nc1ccc(C(F)(F)F)cc1", "proton_affinity_kj_per_mol": 912.7}
{"substituent": "4-aminophenyl", "molecule": "CC(=O)CNC(=O)Nc1ccc(N)cc1", "product": "CC(=O)CNC(=[OH+])Nc1ccc(N)cc1", "proton_affinity_kj_per_mol": 957.9}
{"substituent": "ethyl", "molecule": "CCNC(=O)NCC(C)=O", "product": "CCNC(=[OH+])NCC(C)=O", "proton_affinity_kj_per_mol": 934.9}
{"substituent": "chloromethyl", "molecule": "CC(=O)CNC(=O)NCCl", "product": "CC(=O)CNC(=[OH+])NCCl", "proton_affinity_kj_per_mol": 908.6}
{"substituent": "4-methoxyphenyl", "molecule": "COc1ccc(NC(=O)NCC(C)=O)cc1", "product": "COc1ccc(NC(=[OH+])NCC(C)=O)cc1", "proton_affinity_kj_per_mol": 950.0}